**Computed electron affinities of radicals (isolated molecules, 298.15 K, machine-learned potential, ±0.02 eV)**

radical: anion | electron affinity (eV)
[C]#CCOS(C)(=O)=O: [C-]#CCOS(C)(=O)=O | 3.575
C#CCOS([CH2])(=O)=O: C#CCOS([CH2-])(=O)=O | 2.640
[CH2]S(=O)(=O)OCC(=C)C: C=C(C)COS([CH2-])(=O)=O | 2.486
[CH2]S(=O)(=O)OCC=C: C=CCOS([CH2-])(=O)=O | 2.503
[CH2]S(=O)(=O)OCC#CC: [CH2-]S(=O)(=O)OCC#CC | 2.534
[CH2]S(=O)(=O)OCC(C)C: [CH2-]S(=O)(=O)OCC(C)C | 2.398
[CH2]S(=O)(=O)OCCC: [CH2-]S(=O)(=O)OCCC | 2.404
[CH2]S(=O)(=O)OCCOC: [CH2-]S(=O)(=O)OCCOC | 2.366
[CH2]S(=O)(=O)OCOC: [CH2-]S(=O)(=O)OCOC | 2.489
[CH2]S(=O)(=O)OCB(O)O: [CH2-]S(=O)(=O)OCB(O)O | 2.774
CS(=O)(=O)OCB([O])O: CS(=O)(=O)OCB([O-])O | 3.893
[CH2]S(=O)(=O)OCC#N: [CH2-]S(=O)(=O)OCC#N | 3.036
CS(=O)(=O)O[CH]C#N: CS(=O)(=O)O[CH-]C#N | 2.094
[CH2]S(=O)(=O)OCC(F)F: [CH2-]S(=O)(=O)OCC(F)F | 2.809